**Computed enthalpies of isomers (gas phase, 298.15 K, from a machine-learned potential, ±1.3 kJ/mol)**

C12H22

isomer: ΔH relative to the lowest isomer listed (kJ/mol)
C=CC[C@@H]1CC[C@H](C(C)C)CC1: 21.1
C=CC[C@@H]1CC[C@@H](C(C)C)CC1: 0.0

C3H5BrN4O

BrCONc1nnc[nH]1: 97.2
O[C@H](Br)Cn1ncnn1: 0.0